Computed bond dissociation enthalpies (gas phase, 298.15 K, from a machine-learned potential, ±0.019 eV):

CCC(O)CC(F)(F)F:

bond: radicals formed | bond dissociation enthalpy (eV)
- C-C: [CH2]C (ethyl radical) + O[CH]CC(F)(F)F | 3.755
- C-C: CC[CH]O + [CH2]C(F)(F)F | 3.906
- C-C: [CH3] (methyl radical) + [CH2]C(O)CC(F)(F)F | 3.972
- C-H: CC[C](O)CC(F)(F)F + [H] (hydrogen atom) | 4.109
- C-O: CC[CH]CC(F)(F)F + [OH] (hydroxyl radical) | 4.153
- C-H: C[CH]C(O)CC(F)(F)F + [H] (hydrogen atom) | 4.349
- C-C: [CH2]C(O)CC + F[C](F)F | 4.411
- C-H: [CH2]CC(O)CC(F)(F)F + [H] (hydrogen atom) | 4.415
- C-H: CCC(O)[CH]C(F)(F)F + [H] (hydrogen atom) | 4.478
- O-H: CCC([O])CC(F)(F)F + [H] (hydrogen atom) | 4.679
- C-F: CCC(O)C[C](F)F + [F] (fluorine atom) | 5.525

CCC(O)CC=O:

- C-C: CC[CH]O + [CH2]C=O | 3.564
- C-C: [CH2]C(O)CC + [CH]=O (formyl radical) | 3.737
- C-C: [CH2]C (ethyl radical) + O=CC[CH]O | 3.745
- C-H: CCC(O)C[C]=O + [H] (hydrogen atom) | 3.899
- C-C: [CH3] (methyl radical) + [CH2]C(O)CC=O | 3.941
- C-H: CCC(O)[CH]C=O + [H] (hydrogen atom) | 4.047
- C-H: CC[C](O)CC=O + [H] (hydrogen atom) | 4.083
- C-O: CC[CH]CC=O + [OH] (hydroxyl radical) | 4.234
- C-H: C[CH]C(O)CC=O + [H] (hydrogen atom) | 4.341
- C-H: [CH2]CC(O)CC=O + [H] (hydrogen atom) | 4.398
- O-H: CCC([O])CC=O + [H] (hydrogen atom) | 4.681

CCC(O)CCN:

- C-C: [CH2]C (ethyl radical) + NCC[CH]O | 3.659
- C-C: [CH2]C(O)CC + [CH2]N | 3.718
- C-N: [CH2]CC(O)CC + [NH2] (amino radical) | 3.816
- C-C: CC[CH]O + [CH2]CN | 3.908
- C-C: [CH3] (methyl radical) + [CH2]C(O)CCN | 3.926
- C-H: CC[C](O)CCN + [H] (hydrogen atom) | 4.010
- C-H: CCC(O)C[CH]N + [H] (hydrogen atom) | 4.014
- C-O: CC[CH]CCN + [OH] (hydroxyl radical) | 4.280
- C-H: C[CH]C(O)CCN + [H] (hydrogen atom) | 4.352
- N-H: CCC(O)CC[NH] + [H] (hydrogen atom) | 4.356
- C-H: CCC(O)[CH]CN + [H] (hydrogen atom) | 4.381
- C-H: [CH2]CC(O)CCN + [H] (hydrogen atom) | 4.400
- O-H: CCC([O])CCN + [H] (hydrogen atom) | 4.709

CCC(O)CF:

- C-C: [CH2]C (ethyl radical) + O[CH]CF | 3.755
- C-C: CC[CH]O + [CH2]F | 3.903
- C-C: [CH3] (methyl radical) + [CH2]C(O)CF | 3.931
- C-H: CC[C](O)CF + [H] (hydrogen atom) | 4.110
- C-O: CC[CH]CF + [OH] (hydroxyl radical) | 4.203
- C-H: C[CH]C(O)CF + [H] (hydrogen atom) | 4.341
- C-H: CCC(O)[CH]F + [H] (hydrogen atom) | 4.393
- C-H: [CH2]CC(O)CF + [H] (hydrogen atom) | 4.414
- O-H: CCC([O])CF + [H] (hydrogen atom) | 4.682
- C-F: [CH2]C(O)CC + [F] (fluorine atom) | 4.950

CCC(O)CN:

- C-C: CC[CH]O + [CH2]N | 3.573
- C-C: [CH2]C (ethyl radical) + NC[CH]O | 3.698
- C-N: [CH2]C(O)CC + [NH2] (amino radical) | 3.852
- C-C: [CH3] (methyl radical) + [CH2]C(O)CN | 3.928
- C-H: CC[C](O)CN + [H] (hydrogen atom) | 4.035
- C-H: CCC(O)[CH]N + [H] (hydrogen atom) | 4.060
- C-O: CC[CH]CN + [OH] (hydroxyl radical) | 4.285
- C-H: C[CH]C(O)CN + [H] (hydrogen atom) | 4.340
- N-H: CCC(O)C[NH] + [H] (hydrogen atom) | 4.349
- C-H: [CH2]CC(O)CN + [H] (hydrogen atom) | 4.401
- O-H: CCC([O])CN + [H] (hydrogen atom) | 4.659

CCC(O)CO:

- C-C: CC[CH]O + [CH2]O | 3.707
- C-C: [CH2]C (ethyl radical) + O[CH]CO | 3.713
- C-C: [CH3] (methyl radical) + [CH2]C(O)CO | 3.900
- C-H: CC[C](O)CO + [H] (hydrogen atom) | 4.059
- C-H: CCC(O)[CH]O + [H] (hydrogen atom) | 4.103
- C-O: [CH2]C(O)CC + [OH] (hydroxyl radical) | 4.171
- C-O: CC[CH]CO + [OH] (hydroxyl radical) | 4.240
- C-H: C[CH]C(O)CO + [H] (hydrogen atom) | 4.336
- C-H: [CH2]CC(O)CO + [H] (hydrogen atom) | 4.383
- O-H: CCC(O)C[O] + [H] (hydrogen atom) | 4.564
- O-H: CCC([O])CO + [H] (hydrogen atom) | 4.595

CCC(O)CS:

- C-S: [CH2]C(O)CC + [SH] (sulfanyl radical) | 3.348
- C-C: CC[CH]O + [CH2]S | 3.590
- C-C: [CH2]C (ethyl radical) + O[CH]CS | 3.716
- S-H: CCC(O)C[S] + [H] (hydrogen atom) | 3.785
- C-C: [CH3] (methyl radical) + [CH2]C(O)CS | 3.934
- C-H: CC[C](O)CS + [H] (hydrogen atom) | 4.062
- C-H: CCC(O)[CH]S + [H] (hydrogen atom) | 4.139
- C-O: CC[CH]CS + [OH] (hydroxyl radical) | 4.177
- C-H: C[CH]C(O)CS + [H] (hydrogen atom) | 4.344
- C-H: [CH2]CC(O)CS + [H] (hydrogen atom) | 4.402
- O-H: CCC([O])CS + [H] (hydrogen atom) | 4.682

CCC(O)OC(C)=O:

- C-C: [CH2]C (ethyl radical) + CC(=O)O[CH]O | 3.955
- C-C: [CH3] (methyl radical) + [CH2]C(O)OC(C)=O | 3.998
- C-C: CCC(O)O[C]=O + [CH3] (methyl radical) | 4.117
- C-O: CC[CH]O + CC([O])=O | 4.120
- C-H: CC[C](O)OC(C)=O + [H] (hydrogen atom) | 4.228
- C-H: [CH2]C(=O)OC(O)CC + [H] (hydrogen atom) | 4.273
- C-O: CCC([O])O + C[C]=O (acetyl radical) | 4.340
- C-H: C[CH]C(O)OC(C)=O + [H] (hydrogen atom) | 4.384
- C-H: [CH2]CC(O)OC(C)=O + [H] (hydrogen atom) | 4.413
- C-O: CC[CH]OC(C)=O + [OH] (hydroxyl radical) | 4.461
- O-H: CCC([O])OC(C)=O + [H] (hydrogen atom) | 4.697